**Electron affinities of radicals (computed, isolated molecules, 298.15 K, ±0.5 kcal/mol)**

radical,anion,electron affinity (kcal/mol)
NCOC(=O)[C](O)C=O,NCOC(=O)[C-](O)C=O,53.8
NCOC(=O)C([O])C=O,NCOC(=O)C([O-])C=O,66.2
O=C([CH]O)C(O)c1ccc(F)cc1,O=C([CH-]O)C(O)c1ccc(F)cc1,47.9
[O]CC(=O)C(O)c1ccc(F)cc1,O=C(C[O-])C(O)c1ccc(F)cc1,75.8
O=C(CO)[C](O)c1ccc(F)cc1,O=C(CO)[C-](O)c1ccc(F)cc1,50.2
[O]C(C(=O)CO)c1ccc(F)cc1,O=C(CO)C([O-])c1ccc(F)cc1,76.2
COc1cccnc1C[NH],COc1cccnc1C[NH-],24.4
[O]B(O)C1CN=NN1,[O-]B(O)C1CN=NN1,81.0
OB(O)C1CN=N[N]1,OB(O)C1CN=N[N-]1,52.3
COC(=O)C1=C[N]C=N1,COC(=O)c1c[n-]cn1,74.7
C=CC1COC([O])C1,C=CC1COC([O-])C1,55.9